Reaction thermochemistry, computed (gas phase, 298.15 K, ±3 kJ/mol)

reaction: type; reaction enthalpy (kJ/mol); Gibbs energy of reaction (kJ/mol)
- CN(C)C(C)(C)CC(F)(F)F + chlorine, ClCl ⇌ CN(C)C(C)(CCl)CC(F)(F)F + hydrogen chloride, Cl: chlorination of a saturated carbon; -113.6; -107.8
- CN(C)C(C)(C)CC(F)(F)F + methane, C ⇌ ethane, CC + CC(CC(F)(F)F)N(C)C: exchange of groups with methane; 7.7; 1.4
- CN(C)C(C)(C)CC(F)(F)F + chlorine, ClCl ⇌ CN(C)C(C)(C)C(Cl)C(F)(F)F + hydrogen chloride, Cl: chlorination of a saturated carbon; -95.2; -90.2
- CN(C)C(C)(C)CC(F)(F)F + methane, C ⇌ CC(C)N(C)C + CCC(F)(F)F: exchange of groups with methane; 0.1; -13.1
- CN(C)C(C)(C)CC=O + hydrogen, [H][H] ⇌ CN(C)C(C)(C)CCO: hydrogenation of the C=O bond; -80.7; -40.6
- CN(C)C(C)(C)CC=O + hydrogen cyanide, C#N ⇌ CN(C)C(C)(C)CC(O)C#N: addition of hydrogen cyanide to the carbonyl group; -70.0; -19.9
- CN(C)C(C)(C)CC=O + water, O ⇌ CN(C)C(C)(C)CC(O)O: hydration of the carbonyl group; -38.3; 13.5
- CN(C)C(C)(C)CC=O + methane, C ⇌ CC(C)N(C)C + propanal, CCC=O: exchange of groups with methane; 13.2; 0.5
- CN(C)C(C)(C)CC=O + hydrogen peroxide, OO ⇌ CN(C)C(C)(C)CC(=O)O + water, O: oxidation of the C(=O)-H group with hydrogen peroxide; -382.1; -372.8
- CN(C)C(C)(C)CC=O + chlorine, ClCl ⇌ CN(CCl)C(C)(C)CC=O + hydrogen chloride, Cl: chlorination of a saturated carbon; -142.0; -140.7
- CN(C)C(C)(C)CC=O + hydroxylamine, NO ⇌ CN(C)C(C)(C)CC=NO + water, O: oxime formation; -55.0; -50.3
- CN(C)C(C)(C)CC=O + chlorine, ClCl ⇌ CN(C)C(C)(C)C(Cl)C=O + hydrogen chloride, Cl: chlorination of a saturated carbon; -108.2; -106.4
- CN(C)C(C)(C)CCO ⇌ C=CC(C)(C)N(C)C + water, O: loss of water; 45.7; -4.4
- CN(C)C(C)(C)CCO + methane, C ⇌ CCC(C)(C)N(C)C + methanol, CO: exchange of groups with methane; 37.3; 24.3
- CN(C)C(C)(C)CCO ⇌ CN(C)C(C)(C)CC=O + hydrogen, [H][H]: loss of hydrogen from the alcohol; 80.7; 40.6
- CN(C)C(C)(C)CCO + chlorine, ClCl ⇌ CN(C)C(C)(C)C(Cl)CO + hydrogen chloride, Cl: chlorination of a saturated carbon; -124.9; -121.5
- CN(C)C(C)(C)CCO + chlorine, ClCl ⇌ CN(CCl)C(C)(C)CCO + hydrogen chloride, Cl: chlorination of a saturated carbon; -128.0; -128.5
- CN(C)C(C)(C)CCl + chlorine, ClCl ⇌ CN(C)C(C)(C)C(Cl)Cl + hydrogen chloride, Cl: chlorination of a saturated carbon; -107.1; -104.4
- CN(C)C(C)(C)CCl + chlorine, ClCl ⇌ CN(C)C(C)(CCl)CCl + hydrogen chloride, Cl: chlorination of a saturated carbon; -115.5; -113.1
- CN(C)C(C)(C)CCl + water, O ⇌ CN(C)C(C)(C)CO + hydrogen chloride, Cl: exchange of chlorine for hydroxyl; 12.6; 14.9
- CN(C)C(C)(C)CCl + methane, C ⇌ CC(C)N(C)C + chloroethane, CCCl: exchange of groups with methane; 12.1; -0.9
- CN(C)C(C)(C)CF + chlorine, ClCl ⇌ CN(CCl)C(C)(C)CF + hydrogen chloride, Cl: chlorination of a saturated carbon; -146.1; -143.5
- CN(C)C(C)(C)CF + methane, C ⇌ ethane, CC + CC(CF)N(C)C: exchange of groups with methane; 16.2; 8.2
- CN(C)C(C)(C)CF + chlorine, ClCl ⇌ CN(C)C(C)(C)C(F)Cl + hydrogen chloride, Cl: chlorination of a saturated carbon; -127.2; -124.9
- CN(C)C(C)(C)CS(C)(=O)=O + methane, C ⇌ ethane, CC + CC(CS(C)(=O)=O)N(C)C: exchange of groups with methane; 5.4; -3.3
- CN(C)C(C)(C)CS(C)(=O)=O + methane, C ⇌ CN(C)C(C)(C)C + dimethyl sulfone, CS(C)(=O)=O: exchange of groups with methane; 9.5; -3.0
- CN(C)C(C)(C)CS(C)(=O)=O + chlorine, ClCl ⇌ CN(C)C(C)(CCl)CS(C)(=O)=O + hydrogen chloride, Cl: chlorination of a saturated carbon; -112.1; -108.8
- CN(C)C(C)(C)CS(C)(=O)=O + chlorine, ClCl ⇌ CN(CCl)C(C)(C)CS(C)(=O)=O + hydrogen chloride, Cl: chlorination of a saturated carbon; -143.9; -143.6